# Geometry, computed (gas phase, Å, at the energy minimum)

## CN(C)c1cc(N)cc(O)c1, C8H12N2O

Rotational constants (GHz): 1.535, 0.882, 0.566

23
CN(C)c1cc(N)cc(O)c1 C8H12N2O
N 1.13 -1.04 0.79
C -1.50 1.46 0.09
H 2.52 -2.58 0.67
C -0.74 0.50 0.75
H 0.84 1.02 -3.47
H 1.43 -0.25 -1.76
C -1.21 1.80 -1.23
H 1.40 -2.53 -0.70
C 0.62 0.21 -1.22
H -0.99 0.26 1.78
C -0.16 1.17 -1.86
H 0.46 -0.84 2.77
H -1.79 2.55 -1.76
H 2.71 -1.34 -0.56
C 1.97 -1.92 0.00
O 0.09 1.52 -3.16
H -2.92 1.59 1.53
C 0.34 -0.12 0.12
H 1.33 -2.32 2.41
C 0.61 -1.61 2.01
H -3.25 2.48 0.17
N -2.53 2.12 0.77
H -0.35 -2.13 1.86

## N#Cc1ccc([C@@H](O)CB(O)O)cc1, C9H10BNO3

Rotational constants (GHz): 2.218, 0.264, 0.256

24
N#Cc1ccc([C@@H](O)CB(O)O)cc1 C9H10BNO3
C 1.00 0.57 -0.12
H 0.80 2.33 0.72
H -0.54 0.24 -2.33
C -0.49 0.31 -0.19
H 5.08 -1.33 0.12
C -1.24 0.20 0.98
H -0.75 0.33 1.94
O 1.31 1.53 0.89
O 3.92 0.68 0.71
B 3.35 -0.49 0.31
H -2.96 -0.25 -2.44
H 1.32 0.96 -1.09
C -1.12 0.15 -1.42
H 1.56 -1.46 -0.53
C -4.62 -0.51 -0.38
H 1.42 -1.07 1.17
C 1.79 -0.69 0.21
C -3.22 -0.24 -0.31
N -5.76 -0.73 -0.43
C -2.60 -0.07 0.93
H 3.24 1.33 0.93
O 4.16 -1.54 -0.01
H -3.18 -0.15 1.83
C -2.47 -0.13 -1.49

## C#C/C(=C/C(=O)O)c1cc(CC(=O)[C@@H]2CC[C@@H](B(O)O)C2)[nH]n1, C15H17BN2O5

Rotational constants (GHz): 0.331, 0.214, 0.143

40
C#C/C(=C/C(=O)O)c1cc(CC(=O)[C@@H]2CC[C@@H](B(O)O)C2)[nH]n1 C15H17BN2O5
B -0.28 2.95 -1.56
H 1.50 2.17 -2.61
C -0.17 1.03 -3.32
H -1.44 -1.84 0.75
C 1.53 -1.81 -1.54
H -0.60 -1.59 6.96
C 1.05 -2.91 -0.61
H -0.09 -1.08 -3.91
H 0.16 -3.38 -1.03
H 0.77 4.40 -2.31
C 0.58 1.77 -2.18
H 1.83 -3.66 -0.53
C -1.90 1.15 1.82
C -0.13 -1.24 2.46
C -0.83 -0.92 4.80
O -1.99 2.48 1.93
O 2.65 -1.81 -1.98
C 0.97 0.64 -1.18
O -1.92 0.56 0.76
C -0.71 -1.28 5.95
C 0.47 -0.35 -3.34
H 1.48 -0.29 -3.74
H -0.10 1.56 -4.27
C -1.77 0.52 3.15
H -2.28 1.03 3.96
C 0.55 -0.69 -1.85
C -0.47 -1.82 1.22
H -0.44 -0.97 -1.49
H -1.55 1.78 -0.61
H 2.05 0.65 -1.02
H 2.63 -2.26 1.61
H -1.23 0.94 -3.08
H 0.49 0.74 -0.21
N 1.17 -1.41 2.73
O -0.01 4.27 -1.77
H -1.96 2.86 1.03
N 1.65 -2.05 1.65
O -1.39 2.71 -0.80
C -0.96 -0.52 3.44
C 0.71 -2.33 0.72

## C#C/C(=C\C(=O)O)c1cc(CC(=O)[C@@H]2CC[C@H](B(O)O)C2)[nH]n1, C15H17BN2O5

Rotational constants (GHz): 0.547, 0.083, 0.080

40
C#C/C(=C\C(=O)O)c1cc(CC(=O)[C@@H]2CC[C@H](B(O)O)C2)[nH]n1 C15H17BN2O5
H 2.30 -0.82 0.33
N 2.97 1.06 -0.13
C 4.98 4.58 -1.54
H -0.57 -4.07 1.52
H 0.45 2.85 1.01
O -4.71 -3.58 -2.19
C -1.56 -3.65 1.37
H -3.53 -1.90 -3.39
C 3.00 3.49 -0.39
C -0.20 -1.51 1.21
H -1.89 -1.78 2.46
C 1.54 5.60 0.18
B -3.74 -2.76 -1.66
H -1.35 -3.79 -0.77
H 4.66 2.49 -1.17
C -2.54 -1.61 0.38
C 1.14 2.08 0.72
H 0.10 -0.06 2.69
H -2.50 -4.96 -0.12
O -3.18 -1.84 -2.50
C 2.25 4.67 -0.10
C -0.07 -0.05 1.60
C -3.22 -2.87 -0.18
H -1.02 0.45 1.46
H -1.99 -1.12 -0.43
C 1.01 0.72 0.92
H 5.08 6.41 -1.74
H -2.23 -4.06 2.13
O 6.03 4.42 -2.11
C 2.38 2.23 0.07
H -4.05 -3.15 0.49
C 4.20 3.45 -1.02
O 0.72 -2.14 0.72
H 0.95 6.45 0.42
C -2.13 -3.94 -0.02
N 2.13 0.17 0.40
H -5.06 -4.20 -1.55
H -3.25 -0.89 0.77
O 4.45 5.80 -1.34
C -1.56 -2.12 1.48

## N#Cc1ccnc(OC(=O)C2CC2)c1SC[N+](=O)[O-], C11H9N3O4S

Rotational constants (GHz): 0.480, 0.290, 0.234

28
N#Cc1ccnc(OC(=O)C2CC2)c1SC[N+](=O)[O-] C11H9N3O4S
C -1.08 1.27 -0.71
C 1.47 0.09 3.29
H 1.82 -0.17 4.27
C 1.01 -2.75 -0.26
H 1.55 -3.06 0.63
H -2.37 0.82 -3.84
C -1.32 1.69 -2.10
C -2.50 1.03 -2.80
H -3.20 2.67 -1.50
S -0.38 -1.68 0.13
O 0.26 1.22 -0.44
H 2.07 2.15 3.37
C 1.60 1.37 2.78
N 1.18 1.73 1.57
O 2.78 -1.31 -0.60
H 0.61 -3.59 -0.81
C 0.85 -0.87 2.48
C 0.41 -0.52 1.20
C 0.70 -2.21 2.96
H -3.03 0.30 -2.22
N 0.61 -3.30 3.34
C 0.61 0.81 0.82
C -2.60 2.45 -2.37
H -0.44 1.92 -2.68
O -1.92 1.00 0.10
N 1.97 -2.04 -1.15
H -2.54 3.23 -3.12
O 1.87 -2.22 -2.35